Calculated proton affinities of C=CCC=NO (gas phase, 298.15 K, from a machine-learned potential, ±1.8 kJ/mol)

ion formed: atom; proton affinity (kJ/mol)
C=CCC=[NH+]O: N; 860
C=CCC=N[OH2+]: O; 756